## Calculated conformers (isolated molecules, atoms numbered as in the SMILES, hydrogens last, machine-learned potential, ±0.4 kJ/mol)

### C#CCC(=O)N[C@H]1CCCSC1

| conformer | shape | ΔE (kJ/mol) |
| --- | --- | --- |
| 1 | C2-C3-C4-O5 179°; C3-C4-N6-C7 -180°; C4-N6-C7-C8 160°; N6 on C7 equatorial | 0.0 |
| 2 | C2-C3-C4-O5 -175°; C3-C4-N6-C7 -179°; C4-N6-C7-C8 76° | 16.3 |
| 3 | C2-C3-C4-O5 -115°; C3-C4-N6-C7 -8°; C4-N6-C7-C8 134°; N6 on C7 equatorial | 19.1 |
| 4 | C2-C3-C4-O5 -3°; C3-C4-N6-C7 -13°; C4-N6-C7-C8 153°; N6 on C7 equatorial | 28.0 |

### CCc1ccc(C(C)C)c(OC(C)C)c1O

| conformer | shape | ΔE (kJ/mol) |
| --- | --- | --- |
| 1 | C1-C2-C3-C4 101°; C5-C6-C7-C8 61°; C6-C10-O11-C12 -77°; C10-O11-C12-C13 -71°; C10-C15-O16-H38 5° | 0.0 |
| 2 | C1-C2-C3-C4 -98°; C5-C6-C7-C8 -63°; C6-C10-O11-C12 -76°; C10-O11-C12-C13 166°; C10-C15-O16-H38 4° | 0.3 |
| 3 | C1-C2-C3-C4 103°; C5-C6-C7-C8 -82°; C6-C10-O11-C12 -79°; C10-O11-C12-C13 -60°; C10-C15-O16-H38 6° | 13.6 |

### CCC/C=C\C(=O)CC#N

| conformer | shape | ΔE (kJ/mol) |
| --- | --- | --- |
| 1 | C1-C2-C3-C4 -178°; C2-C3-C4-C5 -91°; C4-C5-C6-O7 14°; C5-C6-C8-C9 42° | 0.0 |
| 2 | C1-C2-C3-C4 68°; C2-C3-C4-C5 -107°; C4-C5-C6-O7 9°; C5-C6-C8-C9 -48° | 1.2 |
| 3 | C1-C2-C3-C4 -68°; C2-C3-C4-C5 109°; C4-C5-C6-O7 -12°; C5-C6-C8-C9 -43° | 1.3 |
| 4 | C1-C2-C3-C4 68°; C2-C3-C4-C5 -123°; C4-C5-C6-O7 -13°; C5-C6-C8-C9 -45° | 1.8 |
| 5 | C1-C2-C3-C4 176°; C2-C3-C4-C5 129°; C4-C5-C6-O7 16°; C5-C6-C8-C9 44° | 2.1 |

### O=C(/C=C\c1ccco1)OCCl

| conformer | shape | ΔE (kJ/mol) |
| --- | --- | --- |
| 1 | O1-C2-C3-C4 1°; C3-C4-C5-C6 -2°; O1-C2-O10-C11 0°; C2-O10-C11-Cl12 -179° | 0.0 |
| 2 | O1-C2-C3-C4 -158°; C3-C4-C5-C6 13°; O1-C2-O10-C11 5°; C2-O10-C11-Cl12 87° | 4.8 |
| 3 | O1-C2-C3-C4 132°; C3-C4-C5-C6 167°; O1-C2-O10-C11 -10°; C2-O10-C11-Cl12 -162° | 14.6 |

### O=C(O)NC(F)F

| conformer | shape | ΔE (kJ/mol) |
| --- | --- | --- |
| 1 | O1-C2-O3-H8 0°; O1-C2-N4-C5 1°; C2-N4-C5-F6 -122° | 0.0 |
| 2 | O1-C2-O3-H8 1°; O1-C2-N4-C5 172°; C2-N4-C5-F6 145° | 6.0 |
| 3 | O1-C2-O3-H8 0°; O1-C2-N4-C5 180°; C2-N4-C5-F6 -60° | 18.0 |
| 4 | O1-C2-O3-H8 0°; O1-C2-N4-C5 -2°; C2-N4-C5-F6 -59° | 18.4 |
| 5 | O1-C2-O3-H8 -170°; O1-C2-N4-C5 -8°; C2-N4-C5-F6 148° | 30.8 |

### CC(=O)[C@H]1C[C@H](N(C)C)OC1=O

| conformer | shape | ΔE (kJ/mol) |
| --- | --- | --- |
| 1 | C1-C2-C4-C5 167°; C5-C6-N7-C8 176° | 0.0 |
| 2 | C1-C2-C4-C5 169°; C5-C6-N7-C8 -64° | 0.2 |
| 3 | C1-C2-C4-C5 172°; C5-C6-N7-C8 72° | 9.2 |